Bond dissociation enthalpy by substituent, calculated (isolated molecules, 298.15 K, ±2 kJ/mol)

substituent: molecule; product; bond dissociation enthalpy (kJ/mol)
formyl: O=Cc1cccc2cc(O)[nH]c12; O=Cc1cc[c]c2cc(O)[nH]c12 + [H]; 472.6
acetyl: CC(=O)c1cccc2cc(O)[nH]c12; CC(=O)c1cc[c]c2cc(O)[nH]c12 + [H]; 472.6
methoxycarbonyl: COC(=O)c1cccc2cc(O)[nH]c12; COC(=O)c1cc[c]c2cc(O)[nH]c12 + [H]; 472.7
carboxy: O=C(O)c1cccc2cc(O)[nH]c12; O=C(O)c1cc[c]c2cc(O)[nH]c12 + [H]; 472.7
H: Oc1cc2ccccc2[nH]1; Oc1cc2[c]cccc2[nH]1 + [H]; 472.8
aminomethyl: NCc1cccc2cc(O)[nH]c12; NCc1cc[c]c2cc(O)[nH]c12 + [H]; 473.1
carbamoyl: NC(=O)c1cccc2cc(O)[nH]c12; NC(=O)c1cc[c]c2cc(O)[nH]c12 + [H]; 473.2
hydroxymethyl: OCc1cccc2cc(O)[nH]c12; OCc1cc[c]c2cc(O)[nH]c12 + [H]; 473.4
methylthio: CSc1cccc2cc(O)[nH]c12; CSc1cc[c]c2cc(O)[nH]c12 + [H]; 473.5
cyclopropyl: Oc1cc2cccc(C3CC3)c2[nH]1; Oc1cc2[c]ccc(C3CC3)c2[nH]1 + [H]; 473.5
methylsulfonyl: CS(=O)(=O)c1cccc2cc(O)[nH]c12; CS(=O)(=O)c1cc[c]c2cc(O)[nH]c12 + [H]; 473.6
benzyl: Oc1cc2cccc(Cc3ccccc3)c2[nH]1; Oc1cc2[c]ccc(Cc3ccccc3)c2[nH]1 + [H]; 473.6
mercapto: Oc1cc2cccc(S)c2[nH]1; Oc1cc2[c]ccc(S)c2[nH]1 + [H]; 473.8
ethyl: CCc1cccc2cc(O)[nH]c12; CCc1cc[c]c2cc(O)[nH]c12 + [H]; 473.8
methyl: Cc1cccc2cc(O)[nH]c12; Cc1cc[c]c2cc(O)[nH]c12 + [H]; 473.9
isopropyl: CC(C)c1cccc2cc(O)[nH]c12; CC(C)c1cc[c]c2cc(O)[nH]c12 + [H]; 473.9
ethynyl: C#Cc1cccc2cc(O)[nH]c12; C#Cc1cc[c]c2cc(O)[nH]c12 + [H]; 473.9
phenyl: Oc1cc2cccc(-c3ccccc3)c2[nH]1; Oc1cc2[c]ccc(-c3ccccc3)c2[nH]1 + [H]; 473.9
vinyl: C=Cc1cccc2cc(O)[nH]c12; C=Cc1cc[c]c2cc(O)[nH]c12 + [H]; 473.9
tert-butyl: CC(C)(C)c1cccc2cc(O)[nH]c12; CC(C)(C)c1cc[c]c2cc(O)[nH]c12 + [H]; 474.0
cyano: N#Cc1cccc2cc(O)[nH]c12; N#Cc1cc[c]c2cc(O)[nH]c12 + [H]; 474.3
trifluoromethyl: Oc1cc2cccc(C(F)(F)F)c2[nH]1; Oc1cc2[c]ccc(C(F)(F)F)c2[nH]1 + [H]; 474.4
nitro: O=[N+]([O-])c1cccc2cc(O)[nH]c12; O=[N+]([O-])c1cc[c]c2cc(O)[nH]c12 + [H]; 474.9
dimethylamino: CN(C)c1cccc2cc(O)[nH]c12; CN(C)c1cc[c]c2cc(O)[nH]c12 + [H]; 475.1
bromo: Oc1cc2cccc(Br)c2[nH]1; Oc1cc2[c]ccc(Br)c2[nH]1 + [H]; 475.4
chloro: Oc1cc2cccc(Cl)c2[nH]1; Oc1cc2[c]ccc(Cl)c2[nH]1 + [H]; 475.7
acetamido: CC(=O)Nc1cccc2cc(O)[nH]c12; CC(=O)Nc1cc[c]c2cc(O)[nH]c12 + [H]; 475.8
amino: Nc1cccc2cc(O)[nH]c12; Nc1cc[c]c2cc(O)[nH]c12 + [H]; 476.3
methoxy: COc1cccc2cc(O)[nH]c12; COc1cc[c]c2cc(O)[nH]c12 + [H]; 476.8
hydroxy: Oc1cc2cccc(O)c2[nH]1; Oc1cc2[c]ccc(O)c2[nH]1 + [H]; 477.0
fluoro: Oc1cc2cccc(F)c2[nH]1; Oc1cc2[c]ccc(F)c2[nH]1 + [H]; 477.0

2-oxopropyl: C=C(C)CC(=O)OC(C)CCC(C)=O; C=C(C)CC(=O)O[C](C)CCC(C)=O + [H]; 411.7
4-chlorophenyl: C=C(C)CC(=O)OC(C)Cc1ccc(Cl)cc1; C=C(C)CC(=O)O[C](C)Cc1ccc(Cl)cc1 + [H]; 413.8
allyl: C=CCCC(C)OC(=O)CC(=C)C; C=CCC[C](C)OC(=O)CC(=C)C + [H]; 413.9
H: C=C(C)CC(=O)OC(C)C; C=C(C)CC(=O)O[C](C)C + [H]; 415.7
cyclobutyl: C=C(C)CC(=O)OC(C)CC1CCC1; C=C(C)CC(=O)O[C](C)CC1CCC1 + [H]; 416.8
phenyl: C=C(C)CC(=O)OC(C)Cc1ccccc1; C=C(C)CC(=O)O[C](C)Cc1ccccc1 + [H]; 417.8